A distorted molecule: calculated positions (Å), relaxed positions (Å), forces (eV/Å, ±0.009) and work on the way back, half of force times distance (eV); atoms in the order of the SMILES, hydrogens last

**Cc1ccc(COC(=O)/C=C/C(=O)O)cc1**

{"atoms": ["C", "C", "C", "C", "C", "C", "O", "C", "O", "C", "C", "C", "O", "O", "C", "C", "H", "H", "H", "H", "H", "H", "H", "H", "H", "H", "H", "H"],
 "positions": [[-4.364, -1.471, -1.199], [-3.093, -0.672, -1.257], [-2.826, 0.311, -0.305], [-1.639, 1.034, -0.334], [-0.691, 0.79, -1.326], [0.597, 1.552, -1.367], [1.669, 0.812, -0.734], [1.765, 0.955, 0.594], [1.056, 1.664, 1.263], [2.874, 0.124, 1.123], [3.153, 0.13, 2.426], [4.26, -0.702, 2.951], [4.956, -1.436, 2.3], [4.329, -0.484, 4.254], [-0.954, -0.189, -2.282], [-2.141, -0.911, -2.247], [-4.643, -1.838, -2.185], [-5.186, -0.872, -0.811], [-4.247, -2.335, -0.545], [-3.555, 0.514, 0.468], [-1.439, 1.785, 0.417], [0.504, 2.518, -0.876], [0.94, 1.686, -2.389], [3.442, -0.482, 0.433], [2.585, 0.734, 3.117], [5.135, -1.11, 4.548], [-0.229, -0.384, -3.061], [-2.333, -1.662, -3.001]],
 "relaxed_positions": [[-4.364, -1.471, -1.199], [-3.093, -0.672, -1.257], [-2.826, 0.311, -0.305], [-1.639, 1.034, -0.334], [-0.691, 0.79, -1.326], [0.597, 1.552, -1.367], [1.669, 0.812, -0.734], [1.765, 0.955, 0.594], [1.056, 1.664, 1.263], [2.874, 0.124, 1.123], [3.153, 0.13, 2.426], [4.26, -0.702, 2.951], [4.956, -1.436, 2.3], [4.402, -0.541, 4.281], [-0.954, -0.189, -2.282], [-2.141, -0.911, -2.247], [-4.643, -1.838, -2.185], [-5.186, -0.872, -0.811], [-4.247, -2.335, -0.545], [-3.555, 0.514, 0.468], [-1.439, 1.785, 0.417], [0.504, 2.518, -0.876], [0.94, 1.686, -2.389], [3.442, -0.482, 0.433], [2.585, 0.734, 3.117], [5.135, -1.11, 4.548], [-0.229, -0.384, -3.061], [-2.333, -1.662, -3.001]],
 "forces": [[-0.021, 0.012, -0.001], [-0.015, -0.017, 0.005], [0.028, 0.015, -0.005], [-0.028, -0.014, 0.0], [0.002, 0.009, 0.009], [0.022, 0.015, -0.003], [-0.024, 0.007, -0.057], [0.045, -0.024, 0.03], [-0.02, 0.02, 0.004], [-0.075, 0.05, -0.021], [-0.098, -0.027, -0.501], [-0.954, 0.603, -0.988], [0.215, -0.099, 0.371], [3.402, -2.536, 1.762], [-0.037, -0.02, -0.001], [0.029, 0.025, 0.011], [0.002, 0.003, -0.003], [0.015, -0.01, -0.007], [0.004, -0.007, 0.008], [-0.003, 0.003, 0.0], [0.009, 0.002, 0.003], [-0.006, -0.007, -0.001], [0.0, -0.002, 0.003], [0.003, -0.005, -0.002], [-0.005, 0.008, 0.001], [-2.494, 2.005, -0.6], [0.011, 0.001, -0.009], [-0.005, -0.011, -0.009]],
 "work": [[0.0], [0.0], [0.0], [0.0], [0.0], [0.0], [0.0], [0.0], [0.0], [0.0], [0.0], [0.0], [0.0], [0.22], [0.0], [0.0], [0.0], [0.0], [0.0], [0.0], [0.0], [0.0], [0.0], [0.0], [0.0], [0.0], [0.0], [0.0]]}

Sum of the work: 0.220 eV. Energy above the relaxed shape: 0.240 eV